# Conformers, computed (gas phase, atoms numbered as in the SMILES, hydrogens last, machine-learned potential, ±0.1 kcal/mol)

## C#C[C@]12C[C@H](N)NC[C@]1(Br)c1n[nH]nc1[C@]2(COC)OC

{"conformer": "1", "shape": "C4-C5-N6-H26 -58°; C15-C16-C17-O18 -180°; C16-C17-O18-C19 180°; C15-C16-O20-C21 73°; C2 on C3 axial; C16 on C3 equatorial; N6 on C5 axial; Br10 on C9 axial; C11 on C9 equatorial", "energy_above_the_lowest_kcal_per_mol": 0.00}
{"conformer": "2", "shape": "C4-C5-N6-H26 70°; C15-C16-C17-O18 -179°; C16-C17-O18-C19 -175°; C15-C16-O20-C21 72°; C2 on C3 axial; C16 on C3 equatorial; N6 on C5 axial; Br10 on C9 axial; C11 on C9 equatorial", "energy_above_the_lowest_kcal_per_mol": 2.24}
{"conformer": "3", "shape": "C4-C5-N6-H26 -61°; C15-C16-C17-O18 -63°; C16-C17-O18-C19 -179°; C15-C16-O20-C21 20°", "energy_above_the_lowest_kcal_per_mol": 2.93}
{"conformer": "4", "shape": "C4-C5-N6-H26 169°; C15-C16-C17-O18 174°; C16-C17-O18-C19 88°; C15-C16-O20-C21 4°", "energy_above_the_lowest_kcal_per_mol": 4.08}
{"conformer": "5", "shape": "C4-C5-N6-H26 -72°; C15-C16-C17-O18 -61°; C16-C17-O18-C19 -178°; C15-C16-O20-C21 11°", "energy_above_the_lowest_kcal_per_mol": 5.56}

## C#C[C@]12C[C@H](N)NC[C@]1(Br)c1n[nH]nc1[C@@]2(COC)OC

{"conformer": "1", "shape": "C4-C5-N6-H26 54°; C15-C16-C17-O18 -173°; C16-C17-O18-C19 175°; C15-C16-O20-C21 -66°; C2 on C3 axial; C16 on C3 equatorial; N6 on C5 axial; Br10 on C9 axial; C11 on C9 equatorial", "energy_above_the_lowest_kcal_per_mol": 0.00}
{"conformer": "2", "shape": "C4-C5-N6-H26 -48°; C15-C16-C17-O18 -171°; C16-C17-O18-C19 179°; C15-C16-O20-C21 -65°; C2 on C3 axial; C16 on C3 equatorial; N6 on C5 axial; Br10 on C9 axial; C11 on C9 equatorial", "energy_above_the_lowest_kcal_per_mol": 1.37}
{"conformer": "3", "shape": "C4-C5-N6-H26 56°; C15-C16-C17-O18 80°; C16-C17-O18-C19 100°; C15-C16-O20-C21 -34°; C2 on C3 axial; C16 on C3 equatorial; N6 on C5 axial; Br10 on C9 axial; C11 on C9 equatorial", "energy_above_the_lowest_kcal_per_mol": 2.44}
{"conformer": "4", "shape": "C4-C5-N6-H26 54°; C15-C16-C17-O18 -160°; C16-C17-O18-C19 174°; C15-C16-O20-C21 -164°; C2 on C3 axial; C16 on C3 equatorial; N6 on C5 axial; Br10 on C9 axial; C11 on C9 equatorial", "energy_above_the_lowest_kcal_per_mol": 2.76}
{"conformer": "5", "shape": "C4-C5-N6-H26 -53°; C15-C16-C17-O18 -173°; C16-C17-O18-C19 178°; C15-C16-O20-C21 -67°", "energy_above_the_lowest_kcal_per_mol": 3.07}

## C#C[C@]12C[C@H](N)NC[C@@]1(Br)c1n[nH]nc1[C@@]2(COC)OC

{"conformer": "1", "shape": "C4-C5-N6-H26 -49°; C15-C16-C17-O18 46°; C16-C17-O18-C19 -176°; C15-C16-O20-C21 -69°; C2 on C3 axial; C16 on C3 equatorial; N6 on C5 axial; Br10 on C9 equatorial; C11 on C9 axial", "energy_above_the_lowest_kcal_per_mol": 0.00}
{"conformer": "2", "shape": "C4-C5-N6-H26 66°; C15-C16-C17-O18 -179°; C16-C17-O18-C19 176°; C15-C16-O20-C21 -72°; C2 on C3 equatorial; C16 on C3 axial; N6 on C5 equatorial; Br10 on C9 axial; C11 on C9 equatorial", "energy_above_the_lowest_kcal_per_mol": 0.31}
{"conformer": "3", "shape": "C4-C5-N6-H26 -53°; C15-C16-C17-O18 46°; C16-C17-O18-C19 -104°; C15-C16-O20-C21 -69°; C2 on C3 axial; C16 on C3 equatorial; N6 on C5 axial; Br10 on C9 equatorial; C11 on C9 axial", "energy_above_the_lowest_kcal_per_mol": 1.25}
{"conformer": "4", "shape": "C4-C5-N6-H26 81°; C15-C16-C17-O18 58°; C16-C17-O18-C19 -179°; C15-C16-O20-C21 -44°; C2 on C3 axial; C16 on C3 equatorial; N6 on C5 axial; Br10 on C9 equatorial; C11 on C9 axial", "energy_above_the_lowest_kcal_per_mol": 1.53}
{"conformer": "5", "shape": "C4-C5-N6-H26 65°; C15-C16-C17-O18 -170°; C16-C17-O18-C19 -91°; C15-C16-O20-C21 -58°; C2 on C3 equatorial; C16 on C3 axial; N6 on C5 equatorial; Br10 on C9 axial; C11 on C9 equatorial", "energy_above_the_lowest_kcal_per_mol": 2.37}